Conformers of C1CCC[C@]23CCCC[C@H]2NCC[C@@H]3CC1, calculated (isolated molecules, atoms numbered as in the SMILES, hydrogens last, ±0.1 kcal/mol):

conformer: shape, relative energy (kcal/mol)
1: C4 on C5 equatorial; C14 on C5 axial; N11 on C10 equatorial; C4 on C5 axial; C6 on C5 equatorial; C9 on C10 axial; C15 on C14 equatorial, 0.00
2: differs in other angles, 3.46
3: differs in other angles, 3.63
4: differs in other angles, 4.63
5: differs in other angles, 5.51